Calculated acidities of CSc1ccc(F)c2nncc(S(N)(=O)=O)c12 (gas phase, 298.15 K, ±0.6 kcal/mol):

ion formed: atom; deprotonation enthalpy (kcal/mol)
CSc1ccc(F)c2nncc(S([NH-])(=O)=O)c12: N; 331.1